**Isomers, computed (isolated molecules, 298.15 K, ±0.3 kcal/mol)**

C3H6N2O:

{"isomer": "CC(=O)/N=C\\N", "delta_h_relative_to_the_lowest_isomer_listed_kcal_per_mol": 0.0}
{"isomer": "N#C[C@@H](O)CN", "delta_h_relative_to_the_lowest_isomer_listed_kcal_per_mol": 17.5}
{"isomer": "N#C[C@@H](N)CO", "delta_h_relative_to_the_lowest_isomer_listed_kcal_per_mol": 17.7}
{"isomer": "N#CCOCN", "delta_h_relative_to_the_lowest_isomer_listed_kcal_per_mol": 26.1}
{"isomer": "OC1=NNCC1", "delta_h_relative_to_the_lowest_isomer_listed_kcal_per_mol": 29.3}
{"isomer": "CC(=O)/C=N\\N", "delta_h_relative_to_the_lowest_isomer_listed_kcal_per_mol": 31.4}
{"isomer": "COCN=C=N", "delta_h_relative_to_the_lowest_isomer_listed_kcal_per_mol": 36.8}
{"isomer": "N[C@@H]1N[C@H]1C=O", "delta_h_relative_to_the_lowest_isomer_listed_kcal_per_mol": 37.5}
{"isomer": "NC1=NOCC1", "delta_h_relative_to_the_lowest_isomer_listed_kcal_per_mol": 43.3}
{"isomer": "C/N=N/CC=O", "delta_h_relative_to_the_lowest_isomer_listed_kcal_per_mol": 48.9}
{"isomer": "CC(CO)=[N+]=[N-]", "delta_h_relative_to_the_lowest_isomer_listed_kcal_per_mol": 50.2}
{"isomer": "N[N@@]1C[C@@H]1C=O", "delta_h_relative_to_the_lowest_isomer_listed_kcal_per_mol": 62.5}

C2H6BClO3:

{"isomer": "OB(O)OCCCl", "delta_h_relative_to_the_lowest_isomer_listed_kcal_per_mol": 0.0}
{"isomer": "OC[C@@H](Cl)B(O)O", "delta_h_relative_to_the_lowest_isomer_listed_kcal_per_mol": 25.0}